Geometry, calculated (gas phase, Å, at the energy minimum)

CCO[C@H]1CCC[C@@H](C(=O)O)CC1, C10H18O3:

31
CCO[C@H]1CCC[C@@H](C(=O)O)CC1 C10H18O3
H 0.7267 0.1106 2.5311
H 2.6620 0.4322 0.1606
H 2.6972 1.0292 1.8253
H -3.1582 -0.9937 -0.7189
C -1.1757 0.5022 1.6486
O -0.5301 -1.7642 -3.3540
H 3.8868 2.5759 0.2488
H -1.1825 -2.6119 -1.0626
C 0.3004 0.1686 1.5201
H -1.2361 1.4992 2.0872
H -0.7197 -1.4150 -4.2338
H -1.5124 1.0784 -0.4104
O -2.1359 -0.2769 -2.8953
C 2.7998 2.5712 0.3172
H -2.3381 -1.6283 0.6893
H 2.3894 2.7739 -0.6702
C -1.9851 0.4605 0.3541
H -2.9555 0.9164 0.5542
H 0.0255 -1.9513 1.3024
C -1.1253 -1.5203 -1.0739
H 2.4868 3.3673 0.9893
C 2.3107 1.2340 0.8192
H -1.6222 -0.1920 2.3663
H 0.9973 -1.7815 -1.2171
H 1.6466 -1.4045 0.9678
C -1.3517 -1.1030 -2.5064
C -2.2202 -0.9590 -0.1660
C 0.5956 -1.1583 0.8120
O 0.8987 1.2706 0.8515
C 0.3114 -1.1210 -0.6890
H 0.5136 -0.1094 -1.0474

Rotational constants (GHz): 1.140, 0.497, 0.428

CC[C@H](C#N)C(=O)NCOC(C)=O, C8H12N2O3:

25
CC[C@H](C#N)C(=O)NCOC(C)=O C8H12N2O3
N -0.5227 -0.1184 -0.1431
C 1.3254 0.7940 1.2157
H -0.8234 0.6497 3.0255
H -2.3372 -0.7606 -0.8793
H -0.0431 1.5224 4.3388
H -0.2710 -1.0063 -4.9558
O 0.5507 -1.4464 1.3518
H -1.4033 -1.9546 0.0902
H -0.9717 -2.5302 -4.3615
C -0.3163 -1.6956 -4.1209
H 2.0543 1.7112 3.0115
C 1.0096 2.0448 0.5255
C 0.4121 -0.3695 0.8092
H 0.6693 -2.1012 -3.9062
H 1.5892 0.0190 3.1721
C -0.0676 1.3998 3.2582
H 2.3296 0.4923 0.9123
H -0.5539 0.7746 -0.6081
C -1.3560 -1.1614 -0.6453
C 1.2977 0.9749 2.7419
O -0.8153 -1.7753 -1.8237
O -1.2563 0.1497 -2.8899
C -0.8457 -0.9833 -2.9161
N 0.7239 3.0229 -0.0219
H -0.3787 2.3475 2.8191

Rotational constants (GHz): 1.473, 0.429, 0.372

COc1ccc(CC(=C=O)c2cccs2)cc1, C14H12O2S:

29
COc1ccc(CC(=C=O)c2cccs2)cc1 C14H12O2S
H -3.2596 -2.1197 -2.8370
O -2.5327 -2.8921 -1.0538
H 1.5693 -2.4635 0.6623
C 0.7823 -2.0071 0.0747
C 2.7040 2.2589 -1.0118
H -0.4235 1.9600 3.8265
C -0.0653 -0.1604 -1.1805
O 3.2179 2.9052 -1.8311
H -2.0352 -0.3777 -1.9879
C -3.5834 -2.3320 -1.8166
H -0.5348 -3.7021 0.2539
H -0.0705 4.4812 3.1751
C 1.3948 2.1002 1.0222
H -4.3704 -3.0781 -1.8342
H 2.9701 -0.2242 -1.0111
C -1.4167 -2.1315 -0.8945
C 0.2945 3.6150 2.6509
C 0.7551 1.4267 2.0308
H 2.7276 -0.3716 0.7144
H -3.9599 -1.4161 -1.3581
C 2.2711 0.0056 -0.2040
C 0.9653 -0.7219 -0.4412
C -0.3897 -2.7090 -0.1465
C -1.2542 -0.8510 -1.4134
S 1.2202 3.8071 1.2178
C 2.1323 1.5068 -0.0882
C 0.1282 2.2996 2.9639
H 0.0454 0.8419 -1.5737
H 0.7177 0.3498 2.0910

Rotational constants (GHz): 0.708, 0.230, 0.204

Nc1ccc([C@H](O)C(=O)CC(F)F)cc1, C10H11F2NO2:

26
Nc1ccc([C@H](O)C(=O)CC(F)F)cc1 C10H11F2NO2
C -1.7552 1.1671 0.1305
C 2.2900 -0.8580 -0.7783
H -1.0695 2.8700 1.4035
N 3.3817 -2.5148 0.6133
C 1.3801 0.1826 -0.9184
F -3.8761 -1.1278 -1.7998
C 0.6727 0.6677 0.1757
C 1.8079 -0.9423 1.5756
C -2.1078 0.0180 -0.7827
O -0.2026 2.7663 0.9865
C -0.3571 1.7616 0.0244
C 2.5140 -1.4339 0.4725
H 1.2305 0.6274 -1.8945
H -1.8465 -0.9081 -0.2680
H -1.5307 0.0514 -1.7060
H 4.1022 -2.5694 -0.0865
H -4.2226 0.0655 -0.2406
H -0.2744 2.1801 -0.9877
F -3.8653 1.0546 -1.9260
C 0.9009 0.0938 1.4258
H 1.9771 -1.3763 2.5527
C -3.5761 0.0043 -1.1117
H 2.8345 -1.2209 -1.6402
O -2.5374 1.5982 0.9502
H 0.3752 0.4777 2.2901
H 3.7546 -2.6351 1.5396

Rotational constants (GHz): 0.954, 0.315, 0.267

O=C(C[C@H]1CO1)C[C@H](O)c1ccc(Cl)cc1, C12H13ClO3:

29
O=C(C[C@H]1CO1)C[C@H](O)c1ccc(Cl)cc1 C12H13ClO3
C 0.1674 -1.5022 -1.2516
C -0.7796 -2.1906 -0.4946
O 2.5502 1.4771 0.7051
C -1.7208 -3.0104 -1.1018
C 1.1445 -0.5847 -0.5639
O -0.7844 1.3662 2.8679
H 2.8082 0.2707 -0.9518
C 0.3186 2.2756 2.7939
H 0.0372 1.2197 -0.9579
H -0.9854 2.6809 4.5261
H -0.7824 -2.0929 0.5842
C 0.4382 0.6829 -0.0920
H 1.5470 -1.1008 0.3155
H -1.6081 3.3258 2.9208
C -0.9268 2.6683 3.4462
H 0.9080 -1.1306 -3.2219
H -0.7746 -2.5899 -4.3306
H -0.4136 0.4515 0.5525
C -0.7708 -2.4703 -3.2572
C -1.7069 -3.1406 -2.4847
H -2.4533 -3.5462 -0.5169
H 1.3669 3.5903 1.4757
H -0.2383 3.0650 0.8967
C 1.3443 1.6247 0.6578
H 1.1594 1.9925 3.4172
O 2.1926 -0.2706 -1.4580
Cl -2.8753 -4.1654 -3.2516
C 0.1659 -1.6504 -2.6348
C 0.6720 2.7543 1.4096

Rotational constants (GHz): 0.926, 0.191, 0.165

O=C(CNO)Nc1nnc[nH]1, C4H7N5O2:

18
O=C(CNO)Nc1nnc[nH]1 C4H7N5O2
C -0.7541 -0.0922 -1.3187
N -0.7774 0.5485 -2.4541
H -3.4692 -1.2018 -2.5353
N -1.9368 0.1463 -3.1008
N 0.2451 0.0357 -0.3727
N -1.8304 -0.8983 -1.1701
H 1.1699 2.6222 1.2196
H 1.0105 0.6579 -0.5835
C 1.4581 -0.2818 1.6921
H -1.9983 -1.4700 -0.3569
O -0.6131 -1.3736 1.1934
O 1.3625 2.0167 1.9396
H 3.0119 1.0028 1.7485
H 2.1781 -1.0902 1.5505
H 1.1307 -0.2844 2.7321
C -2.5401 -0.7064 -2.3211
N 2.1013 0.9616 1.3067
C 0.2511 -0.5929 0.8307

Rotational constants (GHz): 2.605, 0.620, 0.534